Computed conformers of C[S@@](=O)[C@H](CC(N)=O)C(=O)O (gas phase, atoms numbered as in the SMILES, hydrogens last, machine-learned potential, ±0.1 kcal/mol)

| conformer | shape | relative energy (kcal/mol) |
| --- | --- | --- |
| 1 | C1-S2-C4-C5 79°; S2-C4-C5-C6 -60°; C4-C5-C6-N7 -85°; C5-C6-N7-H18 175°; S2-C4-C9-O10 141°; hydrogen bond N7-H···O10 2.07 Å; hydrogen bond O11-H···O3 1.67 Å | 0.00 |
| 2 | C1-S2-C4-C5 69°; S2-C4-C5-C6 148°; C4-C5-C6-N7 86°; C5-C6-N7-H18 -15°; S2-C4-C9-O10 135°; hydrogen bond N7-H···O10 2.10 Å; hydrogen bond O11-H···O3 1.69 Å | 0.55 |
| 3 | C1-S2-C4-C5 -152°; S2-C4-C5-C6 -57°; C4-C5-C6-N7 103°; C5-C6-N7-H18 -20°; S2-C4-C9-O10 -74°; hydrogen bond N7-H···O3 2.20 Å; hydrogen bond O11-H···O8 1.66 Å | 0.63 |
| 4 | C1-S2-C4-C5 -161°; S2-C4-C5-C6 153°; C4-C5-C6-N7 -143°; C5-C6-N7-H18 6°; S2-C4-C9-O10 -5°; hydrogen bond O11-H···O8 1.66 Å | 1.60 |